Conformers of CC(=O)O[C@@H]1[C@@H]2[C@@H](C(=O)O)[C@H]12, computed (gas phase, atoms numbered as in the SMILES, hydrogens last, from a machine-learned potential, ±0.4 kJ/mol):

conformer,shape,relative energy (kJ/mol)
1,C1-C2-O4-C5 -178°; C2-O4-C5-C6 165°; C6-C7-C8-O9 32°; C7-C8-O10-H18 -180°,0.00
2,C1-C2-O4-C5 177°; C2-O4-C5-C6 -92°; C6-C7-C8-O9 -145°; C7-C8-O10-H18 180°,3.26
3,C1-C2-O4-C5 179°; C2-O4-C5-C6 163°; C6-C7-C8-O9 34°; C7-C8-O10-H18 0°,19.91
4,C1-C2-O4-C5 3°; C2-O4-C5-C6 151°; C6-C7-C8-O9 34°; C7-C8-O10-H18 -180°,24.47
5,C1-C2-O4-C5 -179°; C2-O4-C5-C6 163°; C6-C7-C8-O9 -145°; C7-C8-O10-H18 1°,25.37